Vibrations (calculated, gas phase, harmonic):

CN(C)/C=C/C=N/CF, C6H11FN2:

Vibrational wavenumbers, cm⁻¹: 69, 81, 92, 157, 182, 210, 231, 235, 301, 349, 378, 423, 495, 555, 700, 832, 878, 956, 997, 1002, 1064, 1089, 1112, 1128, 1130, 1170, 1205, 1239, 1287, 1325, 1347, 1402, 1406, 1434, 1452, 1476, 1493, 1499, 1509, 1517, 1532, 1687, 1702, 2992, 2995, 3060, 3077, 3089, 3094, 3110, 3135, 3139, 3158, 3209
Zero-point energy: 106.3 kcal/mol
Entropy at 298.15 K (vibrations below 60 cm^-1 counted as 60): 418.4 J/(mol K)
Rotational constants (GHz): 5.078, 0.537, 0.492

CN(C)/C=C\C=N/CF, C6H11FN2:

Vibrational wavenumbers, cm⁻¹: 34, 66, 105, 130, 147, 200, 207, 285, 315, 393, 396, 461, 545, 599, 773, 782, 836, 931, 978, 1012, 1069, 1095, 1096, 1110, 1131, 1157, 1169, 1280, 1288, 1313, 1404, 1424, 1430, 1456, 1470, 1491, 1498, 1503, 1508, 1520, 1539, 1657, 1676, 3007, 3010, 3011, 3064, 3087, 3095, 3135, 3138, 3159, 3169, 3194
Zero-point energy: 106.6 kcal/mol
Entropy at 298.15 K (vibrations below 60 cm^-1 counted as 60): 419.5 J/(mol K)
Rotational constants (GHz): 5.895, 0.562, 0.522

CN(C)/C=C\C=N\CF, C6H11FN2:

Vibrational wavenumbers, cm⁻¹: 50, 71, 96, 148, 198, 209, 229, 251, 319, 342, 368, 445, 513, 656, 741, 801, 842, 958, 992, 998, 1059, 1077, 1092, 1110, 1130, 1167, 1171, 1269, 1286, 1303, 1382, 1408, 1424, 1453, 1468, 1492, 1496, 1505, 1508, 1520, 1536, 1668, 1689, 2995, 2999, 3061, 3086, 3092, 3111, 3133, 3136, 3161, 3162, 3193
Zero-point energy: 106.6 kcal/mol
Entropy at 298.15 K (vibrations below 60 cm^-1 counted as 60): 417.9 J/(mol K)
Rotational constants (GHz): 3.773, 0.684, 0.591

CN(C)/C=C/C=N\CO, C6H12N2O:

Vibrational wavenumbers, cm⁻¹: 40, 74, 90, 121, 148, 176, 198, 216, 238, 322, 341, 403, 449, 513, 573, 701, 814, 883, 929, 972, 985, 1091, 1103, 1111, 1129, 1132, 1166, 1180, 1252, 1276, 1307, 1332, 1356, 1410, 1429, 1445, 1453, 1476, 1493, 1498, 1518, 1524, 1533, 1676, 1687, 2982, 2998, 3004, 3018, 3091, 3093, 3094, 3137, 3141, 3158, 3212, 3824
Zero-point energy: 113.7 kcal/mol
Entropy at 298.15 K (vibrations below 60 cm^-1 counted as 60): 433.5 J/(mol K)
Rotational constants (GHz): 4.991, 0.565, 0.515

CN(C)/C=C/C=N/OC(F)(F)F, C6H9F3N2O:

Vibrational wavenumbers, cm⁻¹: 28, 52, 65, 94, 152, 166, 186, 200, 219, 252, 316, 330, 407, 426, 452, 463, 524, 577, 626, 658, 718, 827, 882, 895, 947, 991, 1000, 1090, 1129, 1131, 1169, 1202, 1234, 1242, 1271, 1286, 1321, 1348, 1402, 1422, 1453, 1476, 1493, 1499, 1518, 1532, 1654, 1697, 2999, 3003, 3093, 3096, 3123, 3138, 3142, 3164, 3216
Zero-point energy: 98.6 kcal/mol
Entropy at 298.15 K (vibrations below 60 cm^-1 counted as 60): 471.2 J/(mol K)
Rotational constants (GHz): 3.265, 0.263, 0.255

CN(C)/C=C/C=N\OC(F)(F)F, C6H9F3N2O:

Vibrational wavenumbers, cm⁻¹: 28, 50, 67, 94, 141, 159, 173, 202, 216, 227, 346, 349, 425, 435, 450, 543, 557, 583, 630, 657, 757, 825, 878, 897, 924, 978, 987, 1092, 1130, 1133, 1165, 1180, 1235, 1239, 1277, 1285, 1328, 1339, 1392, 1420, 1454, 1476, 1493, 1498, 1518, 1533, 1674, 1693, 3005, 3008, 3093, 3097, 3139, 3143, 3160, 3162, 3241
Zero-point energy: 98.9 kcal/mol
Entropy at 298.15 K (vibrations below 60 cm^-1 counted as 60): 470.5 J/(mol K)
Rotational constants (GHz): 2.484, 0.316, 0.296